## Conformers, calculated (gas phase, atoms numbered as in the SMILES, hydrogens last, machine-learned potential, ±0.1 kcal/mol)

### CC(C)(C)[C@@H]1[C@H](C(=O)O)CC[C@@]1(N)F

conformer	shape	ΔE (kcal/mol)
1	C1-C2-C5-C6 71°; C5-C6-C7-O8 116°; C6-C7-O9-H26 12°; C11-C12-N13-H31 58°; hydrogen bond O9-H···N13 1.82 Å	0.00
2	C1-C2-C5-C6 -171°; C5-C6-C7-O8 -75°; C6-C7-O9-H26 179°; C11-C12-N13-H31 48°	2.42
3	C1-C2-C5-C6 64°; C5-C6-C7-O8 -109°; C6-C7-O9-H26 180°; C11-C12-N13-H31 173°	3.00
4	C1-C2-C5-C6 -174°; C5-C6-C7-O8 -72°; C6-C7-O9-H26 179°; C11-C12-N13-H31 -73°; hydrogen bond N13-H···O8 2.12 Å	3.38

### CC(C)(C)[C@@H]1[C@H](C(=O)O)CC[C@]1(N)F

conformer	shape	ΔE (kcal/mol)
1	C1-C2-C5-C6 86°; C5-C6-C7-O8 69°; C6-C7-O9-H26 180°; C11-C12-N13-H31 -171°	0.00
2	C1-C2-C5-C6 72°; C5-C6-C7-O8 63°; C6-C7-O9-H26 -178°; C11-C12-N13-H31 -179°	0.99
3	C1-C2-C5-C6 -156°; C5-C6-C7-O8 76°; C6-C7-O9-H26 179°; C11-C12-N13-H31 77°	3.76
4	C1-C2-C5-C6 -55°; C5-C6-C7-O8 -113°; C6-C7-O9-H26 -1°; C11-C12-N13-H31 -56°	4.46

### Cl[C@@H]1CC[C@@H](Br)C[C@]2(Cl)CCC[C@@H]12

conformer	shape	ΔE (kcal/mol)
1	differs in other angles	0.00
2	differs in other angles	0.31

### Cl[C@@H]1CC[C@@H](Br)C[C@]2(Cl)CCC[C@H]12

conformer	shape	ΔE (kcal/mol)
1	differs in other angles	0.00
2	differs in other angles	1.44
3	differs in other angles	1.46